Calculated positions (Å) and forces (eV/Å, ±0.009), distorted molecules. Atoms in the order of the SMILES, hydrogens last

COOCCC(C)C:

Energy above the relaxed shape: 4.653 eV

atom x y z Fx Fy Fz
C1 -0.783 -3.506 0.579 -0.412 -0.507 -8.339
O2 -0.760 -2.060 -0.027 -2.455 -3.260 2.115
O3 0.380 -1.550 0.490 5.676 -1.461 -0.259
C4 0.363 -0.432 1.343 2.199 0.337 -6.094
C5 -0.306 0.555 0.549 -6.843 2.704 -0.530
C6 0.120 1.124 -0.770 2.360 -1.390 0.248
C7 -0.721 2.209 -1.406 0.817 1.700 2.259
C8 1.523 1.676 -0.493 0.525 -7.750 -11.766
H9 -0.047 -4.201 -0.141 -1.508 2.054 1.585
H10 -0.444 -3.755 1.489 0.715 0.509 3.692
H11 -1.773 -3.908 0.249 0.598 0.610 0.930
H12 -0.093 -0.691 2.144 -2.951 -1.061 5.723
H13 1.413 -0.137 1.485 -0.260 -0.639 0.086
H14 -1.538 0.408 0.460 2.831 -0.842 0.064
H15 -0.481 1.363 1.159 0.209 2.632 1.849
H16 0.166 0.198 -1.391 0.201 1.006 -0.386
H17 -1.672 1.829 -1.426 -2.583 -0.900 -1.053
H18 -0.313 2.540 -2.361 -0.276 -0.148 0.136
H19 -0.914 3.135 -0.717 1.031 -1.417 -1.031
H20 2.215 0.896 -0.305 0.616 -0.783 0.734
H21 1.902 2.010 -1.560 -0.466 0.153 2.202
H22 1.503 2.316 0.132 -0.022 8.455 7.836

Nc1ccc(CC(=O)C2CCC2)cc1:

Energy above the relaxed shape: 4.310 eV

atom x y z Fx Fy Fz
N1 3.807 -1.565 -1.121 1.511 -0.797 -1.342
C2 2.696 -0.763 -1.212 -4.679 -1.438 -0.620
C3 1.425 -1.406 -1.635 3.016 -2.234 -1.686
C4 0.306 -0.701 -1.934 -0.376 -1.499 1.454
C5 0.204 0.583 -1.474 -2.706 1.282 0.112
C6 -1.145 1.235 -1.402 2.697 4.128 -0.262
C7 -2.130 0.837 -0.367 18.231 5.621 7.208
O8 -3.051 0.495 -0.746 -19.739 -7.017 -5.534
C9 -1.581 0.827 1.121 1.800 -0.175 -2.915
C10 -1.008 -0.580 1.484 4.386 0.407 -0.029
C11 -1.524 -0.425 2.900 -1.920 1.094 -0.203
C12 -2.472 0.650 2.247 -2.993 2.060 3.315
C13 1.267 1.181 -0.962 3.899 4.968 3.208
C14 2.514 0.551 -0.778 2.640 -1.110 -0.527
H15 4.636 -0.948 -1.125 -0.322 -1.200 -0.149
H16 3.846 -2.395 -1.837 -0.008 2.578 1.898
H17 1.425 -2.523 -2.010 0.303 2.150 1.058
H18 -0.580 -1.289 -2.083 -0.389 0.083 -0.755
H19 -0.992 2.418 -1.174 -0.156 -2.462 -0.766
H20 -1.585 1.139 -2.369 -0.750 0.063 -0.500
H21 -0.750 1.577 1.234 -1.007 -0.530 -0.008
H22 0.154 -0.714 1.406 -1.958 0.397 -0.030
H23 -1.393 -1.391 0.933 -0.950 -0.832 -0.539
H24 -0.861 0.084 3.609 0.018 -0.633 -0.200
H25 -2.113 -1.253 3.283 0.531 -0.108 0.489
H26 -2.803 1.611 2.823 0.926 -1.538 -0.637
H27 -3.464 0.240 1.988 0.575 -0.284 -0.301
H28 1.313 2.372 -0.491 -0.745 -3.527 -1.578
H29 3.521 0.946 -0.426 -1.839 0.556 -0.159